# Computed proton affinities (gas phase, 298.15 K, from a machine-learned potential, ±2 kJ/mol)

## C[Si](C)(C)C1CCC(Cc2cnccn2)NC1

| ion formed | atom | proton affinity (kJ/mol) |
| --- | --- | --- |
| C[Si](C)(C)C1CCC(Cc2cnccn2)[NH2+]C1 | N | 1011 |
| C[Si](C)(C)C1CCC(Cc2cncc[nH+]2)NC1 | N | 974 |
| C[Si](C)(C)C1CCC(Cc2c[nH+]ccn2)NC1 | N | 925 |

## C[Si](C)(C)C1CCC(Oc2cc[nH]c2)CC1

| ion formed | atom | proton affinity (kJ/mol) |
| --- | --- | --- |
| C[Si](C)(C)C1CCC([OH+]c2cc[nH]c2)CC1 | O | 853 |

## C[Si](C)(C)C1CCCC(Cl)OC1(Cl)NCc1cncnn1

| ion formed | atom | proton affinity (kJ/mol) |
| --- | --- | --- |
| C[Si](C)(C)C1CCCC(Cl)OC1(Cl)NCc1cncn[nH+]1 | N | 929 |
| C[Si](C)(C)C1CCCC(Cl)OC1(Cl)[NH2+]Cc1cncnn1 | N | 923 |
| C[Si](C)(C)C1CCCC(Cl)OC1(Cl)NCc1cnc[nH+]n1 | N | 915 |
| C[Si](C)(C)C1CCCC(Cl)OC1(Cl)NCc1c[nH+]cnn1 | N | 877 |

## C[Si](C)(C)C1CCCNC1NO

| ion formed | atom | proton affinity (kJ/mol) |
| --- | --- | --- |
| C[Si](C)(C)C1CCC[NH2+]C1NO | N | 975 |
| C[Si](C)(C)C1CCCNC1[NH2+]O | N | 926 |

## C[Si](C)(C)C1CCCS1

| ion formed | atom | proton affinity (kJ/mol) |
| --- | --- | --- |
| C[Si](C)(C)C1CCC[SH+]1 | S | 881 |

## C[Si](C)(C)C1CCNC1

| ion formed | atom | proton affinity (kJ/mol) |
| --- | --- | --- |
| C[Si](C)(C)C1CC[NH2+]C1 | N | 970 |

## C[Si](C)(C)C1CCNC2NC21

| ion formed | atom | proton affinity (kJ/mol) |
| --- | --- | --- |
| C[Si](C)(C)C1CC[NH2+]C2NC21 | N | 957 |

## C[Si](C)(C)C1CCOC1

| ion formed | atom | proton affinity (kJ/mol) |
| --- | --- | --- |
| C[Si](C)(C)C1CC[OH+]C1 | O | 852 |

## C[Si](C)(C)C1CCOC1C(O)NO

| ion formed | atom | proton affinity (kJ/mol) |
| --- | --- | --- |
| C[Si](C)(C)C1CCOC1C(O)[NH2+]O | N | 915 |
| C[Si](C)(C)C1CC[OH+]C1C(O)NO | O | 879 |

## C[Si](C)(C)C1CCS1

| ion formed | atom | proton affinity (kJ/mol) |
| --- | --- | --- |
| C[Si](C)(C)C1CC[SH+]1 | S | 867 |

## C[Si](C)(C)C1CCSC1

| ion formed | atom | proton affinity (kJ/mol) |
| --- | --- | --- |
| C[Si](C)(C)C1CC[SH+]C1 | S | 871 |